Reaction enthalpies from bond strengths (computed, isolated molecules, 298.15 K, bond dissociation enthalpies in kcal/mol, ±0.5 kcal/mol)

C#Cc1nc(O)co1 + hydrogen, [H][H] → Oc1cocn1 + acetylene, C#C: ΔH -4.5 kcal/mol
  broken: C-C in C#Cc1nc(O)co1 143.8, H-H in hydrogen, [H][H] 104.1
  formed: C-H in Oc1cocn1 119.2, C-H in acetylene, C#C 133.2

C#Cc1nc(OC(C)=O)co1 + water, O → hydroxyacetylene, C#CO + CC(=O)Oc1cocn1: ΔH 20.6 kcal/mol
  broken: C-C in C#Cc1nc(OC(C)=O)co1 143.8, O-H in water, O 118.6
  formed: C-O in hydroxyacetylene, C#CO 122.4, C-H in CC(=O)Oc1cocn1 119.4

C=Cc1coc(C(=O)O)n1 + hydrogen peroxide, OO → C=Cc1coc(O)n1 + O=C(O)O: ΔH -74.8 kcal/mol
  broken: C-C in C=Cc1coc(C(=O)O)n1 108.2, O-O in hydrogen peroxide, OO 50.1
  formed: C-O in C=Cc1coc(O)n1 121.9, C-O in O=C(O)O 111.2